Tautomers, calculated (gas phase, 298.15 K, ±0.5 kcal/mol):

tautomer A         tautomer B         ΔH (A to B) (kcal/mol)  ΔG (A to B) (kcal/mol)  B at equilibrium (%)
CC(=O)NCNC(=O)NCF  CC(O)=NCNC(=O)NCF  13.0                    14.2                    <1
CC(=O)NCNC(=O)NCF  CC(O)=NCNC(O)=NCF  31.5                    31.4                    <1
CC(=O)NCNC(=O)NCF  CC(O)=NCN=C(O)NCF  27.6                    29.2                    <1
CC(=O)NCNC(=O)NCF  C=C(O)NCN=C(O)NCF  41.9                    43.3                    <1